Isomers of C9H15N5O3 (computed, gas phase, 298.15 K, ±0.012 eV)

| isomer | relative enthalpy (eV) |
| --- | --- |
| NC[C@]1(OCc2nnno2)CC[C@H](/C=N\O)C1 | 0.043 |
| NC[C@]1(OCc2nnno2)CC[C@H](/C=N/O)C1 | 0.038 |
| NC[C@]1(OCc2nnno2)CC[C@@H](/C=N\O)C1 | 0.007 |
| NC[C@]1(OCc2nnno2)CC[C@@H](/C=N/O)C1 | 0.000 |